Calculated bond strengths (isolated molecules, 298.15 K, ±0.6 kcal/mol):

NC1(NCc2cc(F)cc(C=O)c2)Cc2nn[nH]c2C(B(O)O)C1

bond: radicals formed, bond dissociation enthalpy (kcal/mol)
B-O: NC1(NCc2cc(F)cc(C=O)c2)Cc2nn[nH]c2C([B]O)C1 + [OH] (hydroxyl radical), 151.4
C-F: NC1(NCc2c[c]cc(C=O)c2)Cc2nn[nH]c2C(B(O)O)C1 + [F] (fluorine atom), 126.0
C-H: NC1(NCc2cc(F)[c]c(C=O)c2)Cc2nn[nH]c2C(B(O)O)C1 + [H] (hydrogen atom), 116.4
C-H: NC1(NCc2[c]c(C=O)cc(F)c2)Cc2nn[nH]c2C(B(O)O)C1 + [H] (hydrogen atom), 115.3
C-H: NC1(NCc2[c]c(F)cc(C=O)c2)Cc2nn[nH]c2C(B(O)O)C1 + [H] (hydrogen atom), 115.3
O-H: NC1(NCc2cc(F)cc(C=O)c2)Cc2nn[nH]c2C(B([O])O)C1 + [H] (hydrogen atom), 112.7
N-H: [NH]C1(NCc2cc(F)cc(C=O)c2)Cc2nn[nH]c2C(B(O)O)C1 + [H] (hydrogen atom), 105.4
N-H: NC1(NCc2cc(F)cc(C=O)c2)CC2=C([N]N=N2)C(B(O)O)C1 + [H] (hydrogen atom), 104.5
C-H: NC1(NCc2cc(F)cc(C=O)c2)[CH]C(B(O)O)c2[nH]nnc2C1 + [H] (hydrogen atom), 99.6
N-H: NC1([N]Cc2cc(F)cc(C=O)c2)Cc2nn[nH]c2C(B(O)O)C1 + [H] (hydrogen atom), 99.1
C-C: NC1(NCc2c[c]cc(F)c2)Cc2nn[nH]c2C(B(O)O)C1 + [CH]=O (formyl radical), 98.0
C-C: [CH2]NC1(N)Cc2nn[nH]c2C(B(O)O)C1 + O=Cc1c[c]cc(F)c1, 96.9
C-B: NC1(NCc2cc(F)cc(C=O)c2)C[CH]c2[nH]nnc2C1 + O[B]O, 93.2
C-H: NC1(NCc2cc(F)cc(C=O)c2)[CH]c2nn[nH]c2C(B(O)O)C1 + [H] (hydrogen atom), 91.8
C-H: NC1(NCc2cc(F)cc([C]=O)c2)Cc2nn[nH]c2C(B(O)O)C1 + [H] (hydrogen atom), 91.2
C-N: [NH2] (amino radical) + O=Cc1cc(F)cc(CN[C]2Cc3nn[nH]c3C(B(O)O)C2)c1, 86.9
C-H: NC1(N[CH]c2cc(F)cc(C=O)c2)Cc2nn[nH]c2C(B(O)O)C1 + [H] (hydrogen atom), 81.6
C-H: NC1(NCc2cc(F)cc(C=O)c2)C[C](B(O)O)c2[nH]nnc2C1 + [H] (hydrogen atom), 81.2
C-N: N[C]1Cc2nn[nH]c2C(B(O)O)C1 + [NH]Cc1cc(F)cc(C=O)c1, 80.0
C-N: [NH]C1(N)Cc2nn[nH]c2C(B(O)O)C1 + [CH2]c1cc(F)cc(C=O)c1, 67.9

CC1(C=NO)CCOC1

C-H: CC1([C]=NO)CCOC1 + [H] (hydrogen atom), 104.1
C-H: [CH2]C1(C=NO)CCOC1 + [H] (hydrogen atom), 102.3
C-H: CC1(C=NO)[CH]COC1 + [H] (hydrogen atom), 98.5
C-H: CC1(C=NO)C[CH]OC1 + [H] (hydrogen atom), 93.7
C-H: CC1(C=NO)[CH]OCC1 + [H] (hydrogen atom), 93.5
C-C: C[C]1CCOC1 + [CH]=NO, 93.5
O-H: CC1(C=N[O])CCOC1 + [H] (hydrogen atom), 83.7
C-C: [CH3] (methyl radical) + ON=C[C]1CCOC1, 72.9
N-O: CC1(C=[N])CCOC1 + [OH] (hydroxyl radical), 61.4